Vibrations (calculated, isolated molecules, harmonic)

OB(O)[C@H]1CCC=C1[C@@H]1CO1, C7H11BO3

Harmonic vibrations (cm^-1): 38, 88, 102, 189, 199, 219, 270, 343, 403, 417, 449, 524, 586, 639, 656, 670, 794, 801, 830, 835, 867, 889, 926, 940, 973, 998, 1036, 1051, 1060, 1106, 1140, 1152, 1157, 1169, 1185, 1237, 1253, 1261, 1277, 1320, 1332, 1376, 1394, 1423, 1432, 1490, 1508, 1527, 1686, 3009, 3024, 3052, 3088, 3122, 3131, 3152, 3190, 3219, 3636, 3846
Zero-point energy: 113.9 kcal/mol
Entropy at 298.15 K (vibrations below 60 cm^-1 counted as 60): 414.3 J/(mol K)
Rotational constants (GHz): 1.442, 1.050, 0.697

OB(O)[C@H]1CCC=C1S, C5H9BO2S

Harmonic vibrations (cm^-1): 47, 85, 162, 207, 247, 261, 289, 379, 430, 461, 513, 578, 623, 662, 693, 785, 816, 858, 889, 923, 940, 985, 1031, 1041, 1052, 1085, 1093, 1152, 1214, 1238, 1252, 1296, 1328, 1351, 1389, 1422, 1492, 1510, 1650, 2683, 3002, 3021, 3060, 3090, 3131, 3206, 3750, 3848
Zero-point energy: 88.9 kcal/mol
Entropy at 298.15 K (vibrations below 60 cm^-1 counted as 60): 396.4 J/(mol K)
Rotational constants (GHz): 1.668, 1.288, 0.814